## Reaction thermochemistry (calculated, gas phase, 298.15 K, ±0.6 kcal/mol)

reaction: type, heat of reaction (kcal/mol)
- CC(C)C + CNC(=O)CF -> CC(C)CNC(=O)CF + C: reverse of the exchange of groups with methane, -4.9
- CC(C)CNC=O + CCF -> CC(C)CNC(=O)CF + C: reverse of the exchange of groups with methane, -7.1
- CC(C)(Cl)CNC(=O)CF + Cl -> CC(C)CNC(=O)CF + ClCl: reverse of the chlorination of a saturated carbon, 34.3
- CC(C)CNC(=O)C(F)Cl + Cl -> CC(C)CNC(=O)CF + ClCl: reverse of the chlorination of a saturated carbon, 27.2
- CCC=[N+]=[N-] + OCCF -> [N-]=[N+]=CCC(O)CF + C: reverse of the exchange of groups with methane, -6.7
- CC(O)CF + CC=[N+]=[N-] -> [N-]=[N+]=CCC(O)CF + C: reverse of the exchange of groups with methane, -2.3
- [N-]=[N+]=CC(Cl)C(O)CF + Cl -> [N-]=[N+]=CCC(O)CF + ClCl: reverse of the chlorination of a saturated carbon, 29.7
- [N-]=[N+]=CCC(=O)CF + [H][H] -> [N-]=[N+]=CCC(O)CF: reverse of the loss of hydrogen from the alcohol, -18.2
- FCCc1occc1Cl + Cl -> FCCc1ccco1 + ClCl: reverse of the chlorination of the aromatic ring, 26.6
- O=[N+]([O-])c1ccoc1CCF + O -> FCCc1ccco1 + O[N+](=O)[O-]: reverse of the nitration of the aromatic ring with nitric acid, 28.5
- FC(Cl)Cc1ccco1 + Cl -> FCCc1ccco1 + ClCl: reverse of the chlorination of a saturated carbon, 31.1
- O=[N+]([O-])c1ccc(CCF)o1 + O -> FCCc1ccco1 + O[N+](=O)[O-]: reverse of the nitration of the aromatic ring with nitric acid, 25.9
- CCCO[N+](=O)[O-] + CN -> NCCCO[N+](=O)[O-] + C: reverse of the exchange of groups with methane, -5.0
- NCCC(Cl)O[N+](=O)[O-] + Cl -> NCCCO[N+](=O)[O-] + ClCl: reverse of the chlorination of a saturated carbon, 28.9
- CCCN + CO[N+](=O)[O-] -> NCCCO[N+](=O)[O-] + C: reverse of the exchange of groups with methane, -6.1
- NCCCO + O[N+](=O)[O-] -> NCCCO[N+](=O)[O-] + O: reverse of the hydrolysis of the nitrate, -4.3